Bond lengths and angles (calculated, isolated molecules, atoms numbered as in the SMILES, hydrogens last)

**O=Cc1cccc(C(=O)OCO)c1**

| bond | length (Å) |
| --- | --- |
| O1=C2 | 1.209 |
| C2-C3 | 1.480 |
| C3:C4 | 1.397 |
| C4:C5 | 1.386 |
| C5:C6 | 1.393 |
| C6:C7 | 1.393 |
| C7-C8 | 1.484 |
| C8=O9 | 1.211 |
| C8-O10 | 1.339 |
| O10-C11 | 1.442 |
| C11-O12 | 1.377 |
| C7:C13 | 1.393 |
| C13:C3 | 1.388 |

| angle | value (degrees) |
| --- | --- |
| O1-C2-C3 | 124.0 |
| C2-C3-C4 | 120.5 |
| C2-C3-C13 | 119.4 |
| C4-C3-C13 | 120.2 |
| C3-C4-C5 | 119.9 |
| C4-C5-C6 | 120.1 |
| C5-C6-C7 | 120.0 |
| C6-C7-C8 | 122.0 |
| C6-C7-C13 | 119.9 |
| C8-C7-C13 | 118.0 |
| C7-C8-O9 | 123.8 |
| C7-C8-O10 | 113.1 |
| O9-C8-O10 | 123.2 |
| C8-O10-C11 | 113.6 |

**COc1ccc(-c2c[nH]c(=O)nc2N)cc1**

| bond | length (Å) |
| --- | --- |
| C1-O2 | 1.415 |
| O2-C3 | 1.357 |
| C3:C4 | 1.392 |
| C4:C5 | 1.394 |
| C5:C6 | 1.394 |
| C6-C7 | 1.477 |
| C7:C8 | 1.356 |
| C8:N9 | 1.352 |
| N9:C10 | 1.406 |
| C10=O11 | 1.213 |
| C10:N12 | 1.371 |
| N12:C13 | 1.311 |
| C13-N14 | 1.356 |
| C6:C15 | 1.401 |
| C15:C16 | 1.383 |
| C16:C3 | 1.396 |
| C13:C7 | 1.447 |

| angle | value (degrees) |
| --- | --- |
| C1-O2-C3 | 117.0 |
| O2-C3-C4 | 124.5 |
| O2-C3-C16 | 115.8 |
| C4-C3-C16 | 119.7 |
| C3-C4-C5 | 119.6 |
| C4-C5-C6 | 121.5 |
| C5-C6-C7 | 121.6 |
| C5-C6-C15 | 117.9 |
| C7-C6-C15 | 120.5 |
| C6-C7-C8 | 121.6 |
| C6-C7-C13 | 123.7 |
| C8-C7-C13 | 114.6 |
| C7-C8-N9 | 120.8 |
| C8-N9-C10 | 123.5 |

**CC[C@H]1CCO[C@H](C(=O)Nc2ccncn2)S1**

| bond | length (Å) |
| --- | --- |
| C1-C2 | 1.524 |
| C2-C3 | 1.529 |
| C3-C4 | 1.528 |
| C4-C5 | 1.517 |
| C5-O6 | 1.425 |
| O6-C7 | 1.402 |
| C7-C8 | 1.523 |
| C8=O9 | 1.213 |
| C8-N10 | 1.363 |
| N10-C11 | 1.387 |
| C11:C12 | 1.394 |
| C12:C13 | 1.383 |
| C13:N14 | 1.338 |
| N14:C15 | 1.330 |
| C15:N16 | 1.330 |
| C7-S17 | 1.822 |
| S17-C3 | 1.823 |
| N16:C11 | 1.334 |

| angle | value (degrees) |
| --- | --- |
| C1-C2-C3 | 113.2 |
| C2-C3-C4 | 114.9 |
| C2-C3-S17 | 111.7 |
| C4-C3-S17 | 109.7 |
| C3-C4-C5 | 113.3 |
| C4-C5-O6 | 112.1 |
| C5-O6-C7 | 112.6 |
| O6-C7-C8 | 110.0 |
| O6-C7-S17 | 112.9 |
| C8-C7-S17 | 106.3 |
| C7-C8-O9 | 120.8 |
| C7-C8-N10 | 113.3 |
| O9-C8-N10 | 125.8 |
| C8-N10-C11 | 127.8 |

**CC(=O)OCNC(=O)OCN(C)C**

| bond | length (Å) |
| --- | --- |
| C1-C2 | 1.498 |
| C2=O3 | 1.207 |
| C2-O4 | 1.345 |
| O4-C5 | 1.444 |
| C5-N6 | 1.417 |
| N6-C7 | 1.367 |
| C7=O8 | 1.208 |
| C7-O9 | 1.344 |
| O9-C10 | 1.466 |
| C10-N11 | 1.412 |
| N11-C12 | 1.453 |
| N11-C13 | 1.452 |

| angle | value (degrees) |
| --- | --- |
| C1-C2-O3 | 125.4 |
| C1-C2-O4 | 111.5 |
| O3-C2-O4 | 123.1 |
| C2-O4-C5 | 114.1 |
| O4-C5-N6 | 113.1 |
| C5-N6-C7 | 120.5 |
| N6-C7-O8 | 124.6 |
| N6-C7-O9 | 109.7 |
| O8-C7-O9 | 125.7 |
| C7-O9-C10 | 116.1 |
| O9-C10-N11 | 113.7 |
| C10-N11-C12 | 114.1 |
| C10-N11-C13 | 113.6 |
| C12-N11-C13 | 112.0 |

**FC(F)(F)OC1NCCCN1**

| bond | length (Å) |
| --- | --- |
| F1-C2 | 1.350 |
| C2-F3 | 1.340 |
| C2-F4 | 1.322 |
| C2-O5 | 1.327 |
| O5-C6 | 1.476 |
| C6-N7 | 1.425 |
| N7-C8 | 1.463 |
| C8-C9 | 1.519 |
| C9-C10 | 1.523 |
| C10-N11 | 1.466 |
| N11-C6 | 1.431 |

| angle | value (degrees) |
| --- | --- |
| F1-C2-F3 | 105.7 |
| F1-C2-F4 | 107.7 |
| F1-C2-O5 | 112.8 |
| F3-C2-F4 | 108.1 |
| F3-C2-O5 | 113.1 |
| F4-C2-O5 | 109.1 |
| C2-O5-C6 | 115.4 |
| O5-C6-N7 | 111.6 |
| O5-C6-N11 | 104.2 |
| N7-C6-N11 | 114.0 |
| C6-N7-C8 | 114.1 |
| N7-C8-C9 | 108.7 |
| C8-C9-C10 | 109.1 |
| C9-C10-N11 | 112.6 |